# Effects of one substituent (calculated, gas phase, 298.15 K, ±0.019 eV)

## Bond dissociation enthalpy

substituent: molecule, product, bond dissociation enthalpy (eV)
H: isobutane (CC(C)C), [CH2]C(C)C + [H], 4.413
vinyl: C=CC(C)(C)C, [CH2]C(C)(C)C=C + [H], 4.438
cyclopropyl: tert-butylcyclopropane (CC(C)(C)C1CC1), [CH2]C(C)(C)C1CC1 + [H], 4.446
methyl: neopentane (CC(C)(C)C), [CH2]C(C)(C)C + [H], 4.445
ethyl: CCC(C)(C)C, [CH2]C(C)(C)CC + [H], 4.445
hydroxymethyl: CC(C)(C)CO, [CH2]C(C)(C)CO + [H], 4.410
methoxy: COC(C)(C)C, [CH2]C(C)(C)OC + [H], 4.425
methylthio: CSC(C)(C)C, [CH2]C(C)(C)SC + [H], 4.356
carboxy: CC(C)(C)C(=O)O, [CH2]C(C)(C)C(=O)O + [H], 4.439
carbamoyl: CC(C)(C)C(N)=O, [CH2]C(C)(C)C(N)=O + [H], 4.358
methoxycarbonyl: COC(=O)C(C)(C)C, [CH2]C(C)(C)C(=O)OC + [H], 4.436
acetoxy: CC(=O)OC(C)(C)C, [CH2]C(C)(C)OC(C)=O + [H], 4.445

## Deprotonation enthalpy

substituent: molecule, product, deprotonation enthalpy (eV)
cyano: N#CCNCC#N, N#CC[N-]CC#N, 15.518
H: CNCC#N, C[N-]CC#N, 16.338
vinyl: C=CCNCC#N, C=CC[N-]CC#N, 16.171
amino: N#CCNCN, N#CC[N-]CN, 16.147
benzyl: N#CCNCCc1ccccc1, N#CC[N-]CCc1ccccc1, 16.100
acetamido: CC(=O)NCNCC#N, CC(=O)NC[N-]CC#N, 15.827
trifluoromethyl: N#CCNCC(F)(F)F, N#CC[N-]CC(F)(F)F, 15.705
isopropyl: CC(C)CNCC#N, CC(C)C[N-]CC#N, 16.176
phenyl: N#CCNCc1ccccc1, N#CC[N-]Cc1ccccc1, 16.007
dimethylamino: CN(C)CNCC#N, CN(C)C[N-]CC#N, 16.048
methyl: CCNCC#N, CC[N-]CC#N, 16.261
methylsulfonyl: CS(=O)(=O)CNCC#N, CS(=O)(=O)C[N-]CC#N, 15.268

## Proton affinity

substituent: molecule, product, proton affinity (eV)
carboxy: O=C(O)c1cnccc1Cl, O=C(O)c1c[nH+]ccc1Cl, 9.353
hydroxymethyl: OCc1cnccc1Cl, OCc1c[nH+]ccc1Cl, 9.721
nitro: O=[N+]([O-])c1cnccc1Cl, O=[N+]([O-])c1c[nH+]ccc1Cl, 8.969
chloro: Clc1ccncc1Cl, Clc1cc[nH+]cc1Cl, 9.314
fluoro: Fc1cnccc1Cl, Fc1c[nH+]ccc1Cl, 9.258
amino: Nc1cnccc1Cl, Nc1c[nH+]ccc1Cl, 9.755
cyano: N#Cc1cnccc1Cl, N#Cc1c[nH+]ccc1Cl, 8.991
methoxy: COc1cnccc1Cl, COc1c[nH+]ccc1Cl, 9.657
methyl: Cc1cnccc1Cl, Cc1c[nH+]ccc1Cl, 9.638
ethynyl: C#Cc1cnccc1Cl, C#Cc1c[nH+]ccc1Cl, 9.453
carbamoyl: NC(=O)c1cnccc1Cl, NC(=O)c1c[nH+]ccc1Cl, 9.458
phenyl: Clc1ccncc1-c1ccccc1, Clc1cc[nH+]cc1-c1ccccc1, 9.686